Geometry and vibrations, calculated (isolated molecules, Å, at the energy minimum)

COC(=O)CC=C=CBr, C6H7BrO2

Harmonic vibrations (cm^-1): 30, 34, 56, 107, 149, 174, 222, 257, 342, 401, 449, 532, 584, 681, 694, 731, 859, 911, 949, 1017, 1072, 1148, 1186, 1196, 1219, 1234, 1242, 1350, 1437, 1462, 1481, 1497, 1508, 1799, 2023, 3042, 3068, 3126, 3151, 3169, 3183, 3222
Zero-point energy: 74.3 kcal/mol
Entropy at 298.15 K (vibrations below 60 cm^-1 counted as 60): 435.0 J/(mol K)
Rotational constants (GHz): 5.424, 0.272, 0.266

16
C6H7BrO2
C -2.170 -0.363 2.486
O -1.032 0.216 1.835
C -0.530 -0.522 0.836
O -0.988 -1.578 0.486
C 0.693 0.138 0.246
C 1.046 -0.436 -1.094
C 1.328 0.304 -2.135
C 1.611 1.047 -3.163
Br 3.384 1.618 -3.526
H -2.462 0.350 3.248
H -1.903 -1.317 2.933
H -2.974 -0.516 1.772
H 1.509 -0.032 0.953
H 0.539 1.213 0.194
H 1.058 -1.515 -1.184
H 0.890 1.393 -3.886

[O-]/[O+]=C/c1ccc(Cl)cc1, C7H5ClO2

Harmonic vibrations (cm^-1): 66, 124, 153, 189, 287, 315, 349, 412, 446, 508, 511, 638, 716, 720, 834, 844, 875, 908, 963, 971, 990, 1031, 1121, 1128, 1195, 1232, 1305, 1314, 1339, 1429, 1476, 1534, 1611, 1636, 3179, 3189, 3206, 3219, 3220
Zero-point energy: 64.6 kcal/mol
Entropy at 298.15 K (vibrations below 60 cm^-1 counted as 60): 388.0 J/(mol K)
Rotational constants (GHz): 4.960, 0.468, 0.427

15
C7H5ClO2
O -1.513 -2.867 -2.638
O -1.396 -1.905 -1.691
C -0.225 -1.466 -1.447
C -0.042 -0.446 -0.449
C 1.257 0.010 -0.199
C 1.489 0.989 0.756
C 0.412 1.511 1.461
Cl 0.688 2.728 2.651
C -0.889 1.071 1.226
C -1.116 0.095 0.274
H 0.586 -1.901 -2.019
H 2.087 -0.405 -0.753
H 2.487 1.346 0.955
H -1.707 1.495 1.790
H -2.120 -0.254 0.083

O=C(O)[C@@H]1C[C@@H]1/C=C\c1ccc(C(F)(F)F)cc1, C13H11F3O2

Harmonic vibrations (cm^-1): 6, 17, 36, 48, 65, 98, 120, 167, 211, 222, 257, 291, 326, 356, 386, 406, 416, 440, 486, 553, 569, 584, 607, 614, 639, 647, 692, 728, 751, 771, 795, 811, 825, 844, 858, 876, 893, 945, 982, 992, 996, 1013, 1036, 1084, 1091, 1103, 1129, 1133, 1160, 1165, 1176, 1203, 1207, 1216, 1228, 1275, 1316, 1334, 1345, 1358, 1359, 1435, 1453, 1464, 1495, 1558, 1618, 1666, 1690, 1807, 3150, 3158, 3177, 3184, 3191, 3196, 3208, 3208, 3214, 3250, 3770
Zero-point energy: 136.0 kcal/mol
Entropy at 298.15 K (vibrations below 60 cm^-1 counted as 60): 537.2 J/(mol K)
Rotational constants (GHz): 0.966, 0.161, 0.152

29
C13H11F3O2
O -0.623 1.094 -4.185
C -1.453 1.115 -3.312
O -2.592 0.396 -3.373
C -1.368 1.886 -2.055
C -0.392 3.025 -1.989
C -0.074 1.776 -1.237
C 1.037 0.911 -1.679
C 1.560 -0.107 -0.980
C 1.087 -0.631 0.310
C 2.022 -1.093 1.245
C 1.617 -1.602 2.469
C 0.261 -1.672 2.771
C -0.171 -2.275 4.074
F -1.404 -1.895 4.421
F 0.650 -1.934 5.075
F -0.177 -3.616 4.022
C -0.684 -1.244 1.847
C -0.271 -0.728 0.626
H -2.564 -0.082 -4.211
H -2.284 1.949 -1.490
H 0.173 3.201 -2.893
H -0.693 3.900 -1.435
H -0.251 1.797 -0.171
H 1.480 1.152 -2.636
H 2.438 -0.594 -1.386
H 3.076 -1.041 1.008
H 2.349 -1.943 3.187
H -1.737 -1.319 2.077
H -1.012 -0.425 -0.101

O=C(O)[C@@H]1C[C@H]1/C=C/c1ccc(C(F)(F)F)cc1, C13H11F3O2

Harmonic vibrations (cm^-1): 6, 21, 32, 43, 63, 94, 121, 141, 160, 211, 230, 262, 321, 342, 399, 406, 417, 451, 469, 509, 530, 585, 604, 612, 635, 646, 668, 745, 763, 775, 811, 824, 847, 851, 880, 899, 906, 955, 975, 991, 993, 1035, 1048, 1084, 1090, 1095, 1117, 1130, 1147, 1171, 1176, 1205, 1206, 1228, 1240, 1300, 1305, 1334, 1344, 1356, 1360, 1394, 1445, 1455, 1505, 1559, 1622, 1666, 1704, 1804, 3150, 3156, 3158, 3164, 3183, 3193, 3209, 3213, 3215, 3254, 3771
Zero-point energy: 135.8 kcal/mol
Entropy at 298.15 K (vibrations below 60 cm^-1 counted as 60): 544.8 J/(mol K)
Rotational constants (GHz): 1.552, 0.112, 0.109

29
C13H11F3O2
O 3.323 4.291 -1.650
C 3.452 3.510 -0.740
O 4.209 3.772 0.344
C 2.812 2.184 -0.661
C 2.558 1.463 -1.965
C 1.409 2.071 -1.247
C 0.409 1.260 -0.520
C 0.169 -0.036 -0.750
C -0.804 -0.869 -0.035
C -1.177 -2.096 -0.589
C -2.103 -2.918 0.040
C -2.665 -2.520 1.245
C -3.690 -3.375 1.924
F -3.549 -3.356 3.256
F -4.938 -2.956 1.665
F -3.620 -4.651 1.534
C -2.300 -1.304 1.818
C -1.375 -0.491 1.186
H 4.581 4.652 0.205
H 3.035 1.591 0.212
H 2.904 1.966 -2.855
H 2.678 0.392 -1.944
H 1.053 3.009 -1.653
H -0.158 1.787 0.239
H 0.707 -0.532 -1.551
H -0.736 -2.408 -1.527
H -2.380 -3.865 -0.400
H -2.728 -1.006 2.765
H -1.080 0.437 1.656

C#CCNC(=O)NC(=C)C, C7H10N2O

Harmonic vibrations (cm^-1): 34, 59, 78, 94, 172, 189, 208, 270, 315, 339, 391, 470, 498, 528, 534, 577, 645, 677, 693, 750, 770, 878, 904, 953, 995, 1015, 1031, 1073, 1086, 1165, 1250, 1277, 1308, 1395, 1420, 1454, 1488, 1496, 1508, 1512, 1554, 1703, 1760, 2186, 3037, 3042, 3100, 3109, 3151, 3178, 3271, 3464, 3613, 3631
Zero-point energy: 101.9 kcal/mol
Entropy at 298.15 K (vibrations below 60 cm^-1 counted as 60): 438.8 J/(mol K)
Rotational constants (GHz): 2.258, 0.726, 0.568

20
C7H10N2O
C 1.058 1.778 3.683
C 1.431 1.026 2.819
C 1.855 0.102 1.770
N 0.887 0.108 0.687
C 1.183 -0.621 -0.425
O 2.277 -1.126 -0.611
N 0.169 -0.782 -1.352
C -1.106 -0.212 -1.446
C -1.478 0.956 -0.908
C -2.044 -1.055 -2.256
H 0.740 2.443 4.446
H 1.981 -0.900 2.188
H 2.820 0.401 1.368
H -0.081 0.244 0.926
H 0.433 -1.434 -2.070
H -2.500 1.280 -1.025
H -0.795 1.612 -0.393
H -2.192 -2.027 -1.785
H -3.005 -0.562 -2.367
H -1.632 -1.229 -3.251